Conformers of C#CC/C(O)=C/C(=O)COC(F)(F)F, calculated (isolated molecules, atoms numbered as in the SMILES, hydrogens last, machine-learned potential, ±0.1 kcal/mol):

conformer: shape | relative energy (kcal/mol)
1: C2-C3-C4-O5 179°; C3-C4-O5-H18 180°; C4-C6-C7-O8 0°; C6-C7-C9-O10 3°; C7-C9-O10-C11 -174°; hydrogen bond O5-H···O8 1.65 Å | 0.00
2: C2-C3-C4-O5 -180°; C3-C4-O5-H18 180°; C4-C6-C7-O8 -1°; C6-C7-C9-O10 -10°; C7-C9-O10-C11 -97°; hydrogen bond O5-H···O8 1.66 Å | 0.21
3: C2-C3-C4-O5 179°; C3-C4-O5-H18 179°; C4-C6-C7-O8 0°; C6-C7-C9-O10 -177°; C7-C9-O10-C11 95°; hydrogen bond O5-H···O8 1.68 Å | 1.70
4: C2-C3-C4-O5 180°; C3-C4-O5-H18 -180°; C4-C6-C7-O8 0°; C6-C7-C9-O10 179°; C7-C9-O10-C11 180°; hydrogen bond O5-H···O8 1.68 Å | 1.74